**Enthalpies of homolysis (computed, isolated molecules, 298.15 K, from a machine-learned potential, ±0.5 kcal/mol)**

C=CC(SC=CBr)C(F)F:

{"bond": "C-F", "radicals_formed": "C=CC([CH]F)SC=CBr + fluorine atom ([F])", "enthalpy_of_homolysis_kcal_per_mol": 118.9}
{"bond": "C-H", "radicals_formed": "[CH]=CC(SC=CBr)C(F)F + hydrogen atom ([H])", "enthalpy_of_homolysis_kcal_per_mol": 111.6}
{"bond": "C-H", "radicals_formed": "C=[C]C(SC=CBr)C(F)F + hydrogen atom ([H])", "enthalpy_of_homolysis_kcal_per_mol": 109.2}
{"bond": "C-H", "radicals_formed": "C=CC(SC=[C]Br)C(F)F + hydrogen atom ([H])", "enthalpy_of_homolysis_kcal_per_mol": 109.2}
{"bond": "C-H", "radicals_formed": "C=CC(S[C]=CBr)C(F)F + hydrogen atom ([H])", "enthalpy_of_homolysis_kcal_per_mol": 102.6}
{"bond": "C-H", "radicals_formed": "C=CC(SC=CBr)[C](F)F + hydrogen atom ([H])", "enthalpy_of_homolysis_kcal_per_mol": 101.4}
{"bond": "C-C", "radicals_formed": "vinyl radical ([CH]=C) + FC(F)[CH]SC=CBr", "enthalpy_of_homolysis_kcal_per_mol": 93.9}
{"bond": "C-S", "radicals_formed": "C=CC([S])C(F)F + [CH]=CBr", "enthalpy_of_homolysis_kcal_per_mol": 85.2}
{"bond": "C-H", "radicals_formed": "C=C[C](SC=CBr)C(F)F + hydrogen atom ([H])", "enthalpy_of_homolysis_kcal_per_mol": 84.0}
{"bond": "C-Br", "radicals_formed": "[CH]=CSC(C=C)C(F)F + bromine atom ([Br])", "enthalpy_of_homolysis_kcal_per_mol": 81.2}
{"bond": "C-C", "radicals_formed": "C=C[CH]SC=CBr + F[CH]F", "enthalpy_of_homolysis_kcal_per_mol": 76.0}
{"bond": "C-S", "radicals_formed": "C=C[CH]C(F)F + [S]C=CBr", "enthalpy_of_homolysis_kcal_per_mol": 51.8}

CCCC(=O)OC(C)C:

{"bond": "C-H", "radicals_formed": "[CH2]C(C)OC(=O)CCC + hydrogen atom ([H])", "enthalpy_of_homolysis_kcal_per_mol": 103.0}
{"bond": "C-H", "radicals_formed": "[CH2]CCC(=O)OC(C)C + hydrogen atom ([H])", "enthalpy_of_homolysis_kcal_per_mol": 101.6}
{"bond": "C-O", "radicals_formed": "CCC[C]=O + CC(C)[O]", "enthalpy_of_homolysis_kcal_per_mol": 101.4}
{"bond": "C-H", "radicals_formed": "CCCC(=O)O[C](C)C + hydrogen atom ([H])", "enthalpy_of_homolysis_kcal_per_mol": 99.2}
{"bond": "C-H", "radicals_formed": "C[CH]CC(=O)OC(C)C + hydrogen atom ([H])", "enthalpy_of_homolysis_kcal_per_mol": 99.1}
{"bond": "C-H", "radicals_formed": "CC[CH]C(=O)OC(C)C + hydrogen atom ([H])", "enthalpy_of_homolysis_kcal_per_mol": 94.3}
{"bond": "C-C", "radicals_formed": "[CH2]CC + CC(C)O[C]=O", "enthalpy_of_homolysis_kcal_per_mol": 93.1}
{"bond": "C-O", "radicals_formed": "CCCC([O])=O + isopropyl radical (C[CH]C)", "enthalpy_of_homolysis_kcal_per_mol": 90.6}
{"bond": "C-C", "radicals_formed": "methyl radical ([CH3]) + [CH2]CC(=O)OC(C)C", "enthalpy_of_homolysis_kcal_per_mol": 89.8}
{"bond": "C-C", "radicals_formed": "C[CH]OC(=O)CCC + methyl radical ([CH3])", "enthalpy_of_homolysis_kcal_per_mol": 89.6}
{"bond": "C-C", "radicals_formed": "ethyl radical ([CH2]C) + [CH2]C(=O)OC(C)C", "enthalpy_of_homolysis_kcal_per_mol": 85.6}

CC(C)(C)c1cccc(OCC(F)(F)F)c1:

{"bond": "C-F", "radicals_formed": "CC(C)(C)c1cccc(OC[C](F)F)c1 + fluorine atom ([F])", "enthalpy_of_homolysis_kcal_per_mol": 127.3}
{"bond": "C-H", "radicals_formed": "CC(C)(C)c1cc[c]c(OCC(F)(F)F)c1 + hydrogen atom ([H])", "enthalpy_of_homolysis_kcal_per_mol": 113.0}
{"bond": "C-H", "radicals_formed": "CC(C)(C)c1[c]ccc(OCC(F)(F)F)c1 + hydrogen atom ([H])", "enthalpy_of_homolysis_kcal_per_mol": 112.5}
{"bond": "C-H", "radicals_formed": "CC(C)(C)c1c[c]cc(OCC(F)(F)F)c1 + hydrogen atom ([H])", "enthalpy_of_homolysis_kcal_per_mol": 112.5}
{"bond": "C-H", "radicals_formed": "CC(C)(C)c1[c]c(OCC(F)(F)F)ccc1 + hydrogen atom ([H])", "enthalpy_of_homolysis_kcal_per_mol": 111.4}
{"bond": "C-H", "radicals_formed": "[CH2]C(C)(C)c1cccc(OCC(F)(F)F)c1 + hydrogen atom ([H])", "enthalpy_of_homolysis_kcal_per_mol": 102.5}
{"bond": "C-O", "radicals_formed": "CC(C)(C)c1c[c]ccc1 + [O]CC(F)(F)F", "enthalpy_of_homolysis_kcal_per_mol": 101.8}
{"bond": "C-C", "radicals_formed": "tert-butyl radical (C[C](C)C) + FC(F)(F)COc1c[c]ccc1", "enthalpy_of_homolysis_kcal_per_mol": 98.7}
{"bond": "C-H", "radicals_formed": "CC(C)(C)c1cccc(O[CH]C(F)(F)F)c1 + hydrogen atom ([H])", "enthalpy_of_homolysis_kcal_per_mol": 97.0}
{"bond": "C-C", "radicals_formed": "[CH2]Oc1cccc(C(C)(C)C)c1 + F[C](F)F", "enthalpy_of_homolysis_kcal_per_mol": 95.0}
{"bond": "C-C", "radicals_formed": "methyl radical ([CH3]) + C[C](C)c1cccc(OCC(F)(F)F)c1", "enthalpy_of_homolysis_kcal_per_mol": 76.3}
{"bond": "C-O", "radicals_formed": "CC(C)(C)c1cccc([O])c1 + [CH2]C(F)(F)F", "enthalpy_of_homolysis_kcal_per_mol": 65.1}